Calculated positions (nm), relaxed molecules. Atoms in the order of the SMILES, hydrogens last

atom	x (nm)	y (nm)	z (nm)
C1	-0.1980	-0.3420	-0.0328
C2	-0.1297	-0.2283	-0.0202
C3	-0.1897	-0.0908	-0.0362
C4	-0.1754	-0.0138	0.0919
C5	-0.0972	0.0931	0.1060
C6	-0.0148	0.1511	-0.0057
C7	0.1314	0.1410	0.0243
C8	0.2295	0.2335	0.0404
C9	0.3502	0.1605	0.0658
C10	0.3156	0.0296	0.0631
O11	0.1827	0.0155	0.0380
C12	-0.0464	0.0871	-0.1382
C13	-0.1245	-0.0199	-0.1514
H14	-0.1502	-0.4380	-0.0205
H15	-0.3039	-0.3415	-0.0556
H16	-0.0237	-0.2301	0.0026
H17	-0.2961	-0.1041	-0.0581
H18	-0.2307	-0.0513	0.1772
H19	-0.0893	0.1422	0.2023
H20	-0.0352	0.2584	-0.0126
H21	0.2171	0.3402	0.0347
H22	0.4485	0.2001	0.0836
H23	0.3708	-0.0616	0.0765
H24	0.0000	0.1315	-0.2254
H25	-0.1410	-0.0623	-0.2497

Bonds of each atom but hydrogen, with their lengths:
C1: C2 0.1332, H14 0.1079, H15 0.1083
C2: C1 0.1332, C3 0.1509, H16 0.1084
C3: C2 0.1509, C4 0.1501, C13 0.1502, H17 0.1094
C4: C3 0.1501, C5 0.1332, H18 0.1084
C5: C4 0.1332, C6 0.1504, H19 0.1084
C6: C5 0.1504, C7 0.1496, C12 0.1505, H20 0.1094
C7: C6 0.1496, C8 0.1358, O11 0.1363
C8: C7 0.1358, C9 0.1433, H21 0.1076
C9: C8 0.1433, C10 0.1354, H22 0.1075
C10: C9 0.1354, O11 0.1360, H23 0.1074
O11: C7 0.1363, C10 0.1360
C12: C6 0.1505, C13 0.1331, H24 0.1083
C13: C3 0.1502, C12 0.1331, H25 0.1083

Double bonds: C1=C2, C4=C5, C12=C13
Aromatic bonds: C7:C8, C7:O11, C8:C9, C9:C10, C10:O11

SMILES: C=C[C@H]1C=C[C@@H](c2ccco2)C=C1

atom	x (nm)	y (nm)	z (nm)
O1	-0.2329	-0.0885	0.2006
C2	-0.1191	-0.1172	0.1772
N3	-0.0507	-0.2365	0.1794
C4	0.0742	-0.1831	0.1328
Cl5	0.1238	-0.2423	-0.0277
C6	0.0085	-0.0410	0.1358
C7	0.0055	0.0407	0.0107
C8	0.1160	0.1190	-0.0228
C9	0.1181	0.1932	-0.1400
C10	0.0073	0.1885	-0.2227
F11	0.0082	0.2603	-0.3361
C12	-0.1043	0.1130	-0.1923
C13	-0.1045	0.0388	-0.0748
H14	-0.0808	-0.3313	0.1947
H15	0.1590	-0.1991	0.1983
H16	0.0478	0.0168	0.2194
H17	0.2018	0.1215	0.0432
H18	0.2031	0.2540	-0.1675
H19	-0.1890	0.1129	-0.2593
H20	-0.1918	-0.0196	-0.0491

Bonds of each atom but hydrogen, with their lengths:
O1: C2 0.1197
C2: O1 0.1197, N3 0.1375, C6 0.1543
N3: C2 0.1375, C4 0.1436, H14 0.1006
C4: N3 0.1436, Cl5 0.1781, C6 0.1566, H15 0.1083
Cl5: C4 0.1781
C6: C2 0.1543, C4 0.1566, C7 0.1494, H16 0.1090
C7: C6 0.1494, C8 0.1395, C13 0.1393
C8: C7 0.1395, C9 0.1387, H17 0.1083
C9: C8 0.1387, C10 0.1383, H18 0.1081
C10: C9 0.1383, F11 0.1342, C12 0.1381
F11: C10 0.1342
C12: C10 0.1381, C13 0.1390, H19 0.1080
C13: C7 0.1393, C12 0.1390, H20 0.1081

Double bond: O1=C2
Aromatic bonds: C7:C8, C7:C13, C8:C9, C9:C10, C10:C12, C12:C13

SMILES: O=C1N[C@@H](Cl)[C@H]1c1ccc(F)cc1

atom	x (nm)	y (nm)	z (nm)
O1	-0.4412	0.1530	-0.0295
C2	-0.3970	0.1094	-0.1320
O3	-0.4689	0.1052	-0.2447
N4	-0.2664	0.0561	-0.1541
C5	-0.1915	0.0569	-0.0497
C6	-0.0566	0.0068	-0.0535
C7	0.0199	0.0080	0.0575
C8	0.1559	-0.0388	0.0677
C9	0.2339	-0.0373	0.1811
C10	0.3636	-0.0901	0.1598
C11	0.3821	-0.1307	0.0305
S12	0.2429	-0.1054	-0.0654
H13	-0.4121	0.0662	-0.3121
H14	-0.2298	0.0960	0.0448
H15	-0.0201	-0.0311	-0.1482
H16	-0.0224	0.0474	0.1493
H17	0.1982	0.0005	0.2757
H18	0.4395	-0.0977	0.2361
H19	0.4702	-0.1743	-0.0132

Bonds of each atom but hydrogen, with their lengths:
O1: C2 0.1198
C2: O1 0.1198, O3 0.1337, N4 0.1428
O3: C2 0.1337, H13 0.0964
N4: C2 0.1428, C5 0.1285
C5: N4 0.1285, C6 0.1440, H14 0.1092
C6: C5 0.1440, C7 0.1348, H15 0.1083
C7: C6 0.1348, C8 0.1442, H16 0.1085
C8: C7 0.1442, C9 0.1376, S12 0.1724
C9: C8 0.1376, C10 0.1416, H17 0.1079
C10: C9 0.1416, C11 0.1368, H18 0.1079
C11: C10 0.1368, S12 0.1709, H19 0.1076
S12: C8 0.1724, C11 0.1709

Double bonds: O1=C2, N4=C5, C6=C7
Aromatic bonds: C8:C9, C8:S12, C9:C10, C10:C11, C11:S12

SMILES: O=C(O)/N=C/C=C/c1cccs1

atom	x (nm)	y (nm)	z (nm)
C1	0.1060	-0.2193	0.1540
N2	-0.0378	-0.2035	0.1448
C3	-0.1003	-0.1743	0.2720
Si4	-0.1149	-0.1845	-0.0056
O5	-0.0820	-0.0441	-0.0837
C6	-0.1048	0.0820	-0.0224
C7	-0.0125	0.1856	-0.0813
C8	-0.0066	0.2026	-0.2347
C9	0.1453	0.2274	-0.2209
C10	0.1395	0.1578	-0.0832
H11	0.1473	-0.2467	0.0569
H12	0.1552	-0.1272	0.1870
H13	0.1314	-0.2984	0.2251
H14	-0.0609	-0.0822	0.3165
H15	-0.2078	-0.1628	0.2594
H16	-0.0829	-0.2555	0.3431
H17	-0.2594	-0.1941	0.0235
H18	-0.0669	-0.2865	-0.1000
H19	-0.0874	0.0751	0.0857
H20	-0.2091	0.1112	-0.0379
H21	-0.0328	0.2817	-0.0333
H22	-0.0266	0.1075	-0.2835
H23	-0.0676	0.2806	-0.2797
H24	0.2108	0.1849	-0.2967
H25	0.1671	0.3336	-0.2105
H26	0.1577	0.0508	-0.0926
H27	0.1999	0.1984	-0.0023

Bonds of each atom but hydrogen, with their lengths:
C1: N2 0.1450, H11 0.1090, H12 0.1095, H13 0.1093
N2: C1 0.1450, C3 0.1447, Si4 0.1701
C3: N2 0.1447, H14 0.1096, H15 0.1088, H16 0.1093
Si4: N2 0.1701, O5 0.1640, H17 0.1477, H18 0.1470
O5: Si4 0.1640, C6 0.1421
C6: O5 0.1421, C7 0.1507, H19 0.1097, H20 0.1094
C7: C6 0.1507, C8 0.1545, C10 0.1545, H21 0.1093
C8: C7 0.1545, C9 0.1545, H22 0.1087, H23 0.1088
C9: C8 0.1545, C10 0.1544, H24 0.1088, H25 0.1089
C10: C7 0.1545, C9 0.1544, H26 0.1089, H27 0.1088

SMILES: CN(C)[SiH2]OCC1CCC1

atom	x (nm)	y (nm)	z (nm)
O1	0.0719	0.2736	0.0111
C2	0.0550	0.1735	0.0764
C3	0.1121	0.0388	0.0398
C4	0.0036	-0.0642	0.0231
C5	-0.1244	-0.0358	-0.0011
C6	-0.2277	-0.1411	-0.0193
Cl7	-0.3507	-0.1307	0.1111
C8	0.2005	0.0493	-0.0831
F9	0.2592	-0.0744	-0.1063
H10	-0.0052	0.1756	0.1689
H11	0.1747	0.0078	0.1242
H12	0.0350	-0.1677	0.0294
H13	-0.1589	0.0668	-0.0082
H14	-0.2823	-0.1293	-0.1123
H15	-0.1846	-0.2407	-0.0144
H16	0.2797	0.1223	-0.0684
H17	0.1421	0.0762	-0.1709

Bonds of each atom but hydrogen, with their lengths:
O1: C2 0.1207
C2: O1 0.1207, C3 0.1508, H10 0.1104
C3: C2 0.1508, C4 0.1505, C8 0.1518, H11 0.1096
C4: C3 0.1505, C5 0.1333, H12 0.1083
C5: C4 0.1333, C6 0.1486, H13 0.1085
C6: C5 0.1486, Cl7 0.1796, H14 0.1085, H15 0.1086
Cl7: C6 0.1796
C8: C3 0.1518, F9 0.1389, H16 0.1087, H17 0.1088
F9: C8 0.1389

Double bonds: O1=C2, C4=C5

SMILES: O=C[C@@H](/C=C/CCl)CF

atom	x (nm)	y (nm)	z (nm)
O1	-0.0323	-0.4428	0.0015
N2	-0.0148	-0.3595	-0.0862
O3	0.0074	-0.3854	-0.2036
C4	-0.0210	-0.2180	-0.0477
C5	-0.0461	-0.1859	0.0847
C6	-0.0520	-0.0520	0.1201
C7	-0.0318	0.0476	0.0245
C8	-0.0344	0.1900	0.0658
O9	-0.0420	0.2882	-0.0393
C10	0.0762	0.2809	0.0378
O11	0.0993	0.3822	0.1274
C12	-0.0075	0.0124	-0.1081
C13	-0.0021	-0.1213	-0.1452
H14	-0.0607	-0.2646	0.1569
H15	-0.0721	-0.0245	0.2228
H16	-0.0945	0.2142	0.1527
H17	0.1629	0.2457	-0.0170
H18	0.1441	0.4540	0.0820
H19	0.0053	0.0901	-0.1819
H20	0.0161	-0.1511	-0.2472

Bonds of each atom but hydrogen, with their lengths:
O1: N2 0.1222
N2: O1 0.1222, O3 0.1223, C4 0.1468
O3: N2 0.1223
C4: N2 0.1468, C5 0.1385, C13 0.1386
C5: C4 0.1385, C6 0.1386, H14 0.1078
C6: C5 0.1386, C7 0.1395, H15 0.1082
C7: C6 0.1395, C8 0.1483, C12 0.1393
C8: C7 0.1483, O9 0.1440, C10 0.1459, H16 0.1084
O9: C8 0.1440, C10 0.1413
C10: C8 0.1459, O9 0.1413, O11 0.1372, H17 0.1084
O11: C10 0.1372, H18 0.0960
C12: C7 0.1393, C13 0.1389, H19 0.1079
C13: C4 0.1386, C12 0.1389, H20 0.1078

Double bond: O1=N2
Aromatic bonds: C4:C5, C4:C13, C5:C6, C6:C7, C7:C12, C12:C13

SMILES: O=[N+]([O-])c1ccc([C@@H]2O[C@H]2O)cc1